**Isomers of C13H25NOS (computed, gas phase, 298.15 K, machine-learned potential, ±1.1 kJ/mol)**

isomer	ΔH relative to the lowest isomer listed (kJ/mol)
OCCN1CCC[C@H]1CC[C@H]1CCCSC1	16
OCCN1CCC[C@H]1CC[C@@H]1CCCSC1	0